# Vibrations (computed, gas phase, harmonic)

## NCc1nonc1C(O)(O)/C=N/O, C5H8N4O4

Harmonic vibrations (cm^-1): 59, 62, 113, 135, 173, 196, 219, 232, 285, 314, 331, 352, 399, 412, 423, 441, 478, 544, 625, 640, 700, 784, 811, 813, 893, 905, 918, 936, 968, 1002, 1028, 1042, 1068, 1126, 1190, 1196, 1243, 1275, 1318, 1375, 1422, 1437, 1453, 1504, 1524, 1564, 1631, 1659, 1716, 3057, 3118, 3180, 3443, 3504, 3591, 3749, 3839
Zero-point energy: 4.241 eV
Entropy at 298.15 K (vibrations below 60 cm^-1 counted as 60): 457.5 J/(mol K)
Rotational constants (GHz): 1.342, 0.563, 0.444

## NC(=O)NC(=O)NC1CC1, C5H9N3O2

Harmonic vibrations (cm^-1): 52, 68, 105, 120, 137, 269, 319, 329, 386, 438, 513, 534, 597, 604, 679, 686, 775, 783, 788, 851, 860, 955, 965, 1037, 1062, 1085, 1091, 1143, 1144, 1207, 1212, 1251, 1317, 1398, 1406, 1458, 1469, 1512, 1536, 1605, 1763, 1799, 3136, 3153, 3160, 3245, 3257, 3533, 3627, 3636, 3734
Zero-point energy: 4.203 eV
Entropy at 298.15 K (vibrations below 60 cm^-1 counted as 60): 415.4 J/(mol K)
Rotational constants (GHz): 2.596, 0.805, 0.633